**Computed geometry and vibrations (isolated molecules, Å, at the energy minimum)**

**O[C@H](c1cccnc1)c1cncc2ccccc12, C15H12N2O**

Harmonic vibrations (cm^-1): 29, 42, 54, 125, 161, 171, 191, 234, 285, 295, 328, 385, 406, 412, 456, 457, 478, 517, 524, 598, 623, 642, 668, 688, 723, 734, 764, 801, 806, 814, 859, 878, 913, 925, 952, 969, 979, 985, 1006, 1010, 1039, 1041, 1053, 1066, 1091, 1130, 1141, 1170, 1187, 1204, 1215, 1246, 1254, 1271, 1278, 1294, 1339, 1367, 1387, 1405, 1412, 1424, 1453, 1458, 1489, 1516, 1545, 1618, 1621, 1630, 1640, 1670, 2995, 3148, 3161, 3162, 3176, 3180, 3190, 3201, 3206, 3219, 3226, 3834
Zero-point energy: 149.0 kcal/mol
Entropy at 298.15 K (vibrations below 60 cm^-1 counted as 60): 488.2 J/(mol K)
Rotational constants (GHz): 0.712, 0.321, 0.284

30
O[C@H](c1cccnc1)c1cncc2ccccc12 C15H12N2O
O 2.065 -0.347 1.499
C 1.807 0.090 0.167
C 1.228 1.485 0.251
C 1.362 2.263 1.395
C 0.840 3.549 1.390
C 0.211 4.013 0.243
N 0.075 3.283 -0.867
C 0.577 2.048 -0.847
C 0.933 -0.880 -0.588
C 1.420 -1.456 -1.735
N 0.738 -2.335 -2.518
C -0.475 -2.645 -2.135
C -1.103 -2.133 -0.970
C -2.418 -2.514 -0.615
C -2.998 -2.006 0.518
C -2.280 -1.104 1.332
C -1.002 -0.719 1.009
C -0.383 -1.225 -0.160
H 2.391 -1.249 1.448
H 2.756 0.159 -0.377
H 1.856 1.860 2.266
H 0.920 4.185 2.260
H -0.204 5.012 0.208
H 0.448 1.470 -1.754
H 2.418 -1.210 -2.077
H -1.023 -3.344 -2.759
H -2.952 -3.208 -1.250
H -4.003 -2.292 0.792
H -2.744 -0.711 2.227
H -0.460 -0.038 1.648

**C=CN1CC[C@H](S)CC1=O, C7H11NOS**

Harmonic vibrations (cm^-1): 67, 103, 139, 180, 200, 224, 264, 281, 320, 392, 454, 474, 568, 594, 638, 711, 722, 763, 862, 872, 932, 944, 960, 997, 1026, 1065, 1099, 1120, 1153, 1194, 1254, 1275, 1296, 1300, 1319, 1336, 1363, 1368, 1391, 1447, 1462, 1470, 1495, 1531, 1685, 1739, 2692, 3014, 3034, 3040, 3053, 3078, 3110, 3129, 3178, 3234, 3269
Zero-point energy: 108.5 kcal/mol
Entropy at 298.15 K (vibrations below 60 cm^-1 counted as 60): 413.3 J/(mol K)
Rotational constants (GHz): 2.437, 0.666, 0.538

21
C=CN1CC[C@H](S)CC1=O C7H11NOS
C -0.499 2.630 1.870
C -0.127 2.295 0.632
N 0.004 0.987 0.154
C -0.256 -0.102 1.086
C 0.187 -1.457 0.565
C -0.304 -1.654 -0.854
S -0.027 -3.331 -1.486
C 0.337 -0.594 -1.731
C 0.240 0.821 -1.198
O 0.392 1.767 -1.946
H -0.560 3.675 2.126
H -0.751 1.913 2.636
H 0.098 3.035 -0.118
H -1.326 -0.122 1.318
H 0.271 0.122 2.013
H 1.277 -1.526 0.574
H -0.198 -2.231 1.226
H -1.392 -1.548 -0.880
H 1.310 -3.287 -1.415
H -0.083 -0.582 -2.734
H 1.404 -0.812 -1.837

**C[C@]1(NC(=O)[C@H]2CCCC[C@H]2C=O)Cc2ccnnc2C1, C16H21N3O2**

Harmonic vibrations (cm^-1): 6, 32, 36, 88, 109, 114, 140, 151, 166, 208, 220, 241, 269, 277, 284, 312, 336, 346, 360, 369, 382, 417, 442, 472, 493, 505, 532, 556, 595, 616, 661, 682, 717, 757, 768, 788, 806, 815, 834, 855, 860, 895, 899, 926, 928, 940, 942, 966, 980, 984, 988, 1013, 1028, 1055, 1084, 1102, 1108, 1110, 1115, 1133, 1154, 1163, 1194, 1200, 1224, 1228, 1241, 1248, 1267, 1274, 1282, 1304, 1310, 1317, 1327, 1344, 1351, 1372, 1383, 1388, 1395, 1414, 1417, 1426, 1428, 1451, 1470, 1478, 1485, 1492, 1495, 1501, 1507, 1510, 1572, 1597, 1648, 1718, 1765, 2928, 2954, 3013, 3022, 3029, 3032, 3054, 3054, 3055, 3070, 3075, 3082, 3090, 3106, 3112, 3122, 3123, 3124, 3184, 3199, 3583
Zero-point energy: 223.3 kcal/mol
Entropy at 298.15 K (vibrations below 60 cm^-1 counted as 60): 573.4 J/(mol K)
Rotational constants (GHz): 0.647, 0.170, 0.157

42
C[C@]1(NC(=O)[C@H]2CCCC[C@H]2C=O)Cc2ccnnc2C1 C16H21N3O2
C 0.770 3.101 -0.026
C 0.979 1.597 0.076
N -0.043 0.968 -0.747
C -0.208 -0.369 -0.867
O 0.537 -1.176 -0.324
C -1.376 -0.793 -1.763
C -1.136 -2.187 -2.358
C -1.281 -3.326 -1.348
C -2.590 -3.247 -0.569
C -2.775 -1.871 0.064
C -2.726 -0.805 -1.030
C -3.234 0.532 -0.565
O -2.817 1.610 -0.924
C 0.914 1.166 1.567
C 2.338 1.289 2.013
C 2.922 1.363 3.253
C 4.317 1.471 3.264
N 5.081 1.514 2.177
N 4.509 1.448 0.966
C 3.194 1.333 0.903
C 2.415 1.237 -0.374
H -0.220 3.378 0.337
H 1.516 3.622 0.575
H 0.872 3.433 -1.059
H -0.777 1.551 -1.118
H -1.440 -0.065 -2.574
H -1.862 -2.325 -3.165
H -0.144 -2.221 -2.809
H -0.447 -3.283 -0.651
H -1.221 -4.279 -1.876
H -3.435 -3.436 -1.239
H -2.615 -4.022 0.198
H -3.729 -1.818 0.593
H -1.982 -1.687 0.794
H -3.481 -1.099 -1.777
H -4.095 0.481 0.127
H 0.595 0.126 1.638
H 0.224 1.789 2.138
H 2.359 1.344 4.176
H 4.861 1.533 4.196
H 2.447 0.214 -0.747
H 2.788 1.909 -1.145

**C[C@]1(NC(=O)[C@@H]2CCCC[C@@H]2C=O)Cc2ccnnc2C1, C16H21N3O2**

Harmonic vibrations (cm^-1): 15, 22, 56, 87, 99, 112, 137, 154, 185, 216, 223, 241, 248, 271, 300, 308, 336, 353, 360, 368, 385, 424, 464, 472, 490, 513, 528, 555, 610, 619, 660, 679, 710, 757, 768, 792, 803, 823, 837, 856, 859, 891, 898, 916, 921, 933, 945, 972, 979, 989, 1001, 1007, 1021, 1050, 1079, 1099, 1106, 1111, 1116, 1128, 1147, 1160, 1168, 1198, 1225, 1226, 1238, 1251, 1266, 1274, 1287, 1297, 1306, 1314, 1319, 1343, 1350, 1372, 1376, 1386, 1394, 1402, 1411, 1426, 1430, 1446, 1478, 1483, 1489, 1493, 1494, 1496, 1509, 1514, 1582, 1599, 1650, 1722, 1765, 2935, 2951, 3015, 3022, 3026, 3038, 3041, 3043, 3048, 3053, 3070, 3079, 3105, 3110, 3112, 3116, 3139, 3140, 3183, 3198, 3547
Zero-point energy: 223.2 kcal/mol
Entropy at 298.15 K (vibrations below 60 cm^-1 counted as 60): 571.1 J/(mol K)
Rotational constants (GHz): 0.464, 0.264, 0.229

42
C[C@]1(NC(=O)[C@@H]2CCCC[C@@H]2C=O)Cc2ccnnc2C1 C16H21N3O2
C -0.598 3.285 1.284
C -0.464 1.780 1.432
N 0.473 1.228 0.452
C 0.253 1.176 -0.881
O -0.748 1.643 -1.408
C 1.359 0.489 -1.696
C 0.979 0.462 -3.180
C -0.183 -0.490 -3.473
C 0.054 -1.894 -2.923
C 0.440 -1.858 -1.447
C 1.663 -0.957 -1.268
C 2.358 -1.179 0.046
O 2.810 -0.323 0.773
C -1.810 1.021 1.320
C -1.530 -0.255 2.055
C -2.102 -1.500 2.028
C -1.520 -2.454 2.875
N -0.483 -2.227 3.673
N 0.077 -1.006 3.698
C -0.438 -0.076 2.917
C 0.071 1.335 2.809
H -0.974 3.531 0.294
H 0.372 3.763 1.420
H -1.285 3.678 2.033
H 1.375 0.913 0.777
H 2.265 1.087 -1.560
H 1.861 0.150 -3.746
H 0.717 1.467 -3.506
H -1.088 -0.075 -3.032
H -0.344 -0.539 -4.551
H 0.863 -2.378 -3.479
H -0.838 -2.505 -3.065
H 0.658 -2.865 -1.084
H -0.387 -1.471 -0.844
H 2.417 -1.333 -1.979
H 2.493 -2.244 0.307
H -2.121 0.893 0.287
H -2.586 1.587 1.842
H -2.942 -1.755 1.397
H -1.903 -3.465 2.916
H -0.372 1.954 3.592
H 1.155 1.408 2.895